Reaction enthalpies from bond strengths (computed, gas phase, 298.15 K, bond dissociation enthalpies in kcal/mol, ±0.5 kcal/mol):

CS(=O)C(C=O)C=C[SiH3] + CCl -> C + CS(=O)C(Cl)(C=O)C=C[SiH3]
Broken: H-C in CS(=O)C(C=O)C=C[SiH3] 79.9, C-Cl in CCl 83.6
Formed: H-C in C 104.7, C-Cl in CS(=O)C(Cl)(C=O)C=C[SiH3] 60.9
ΔH = 163.5 - 165.6 = -2.1 kcal/mol

COC(=O)CSCS + F -> FCSCS + COC=O
Broken: C-C in COC(=O)CSCS 86.5, F-H in F 136.3
Formed: C-F in FCSCS 105.5, C-H in COC=O 99.4
ΔH = 222.8 - 204.9 = 17.9 kcal/mol